A distorted molecule: computed positions (Å) and forces (eV/Å, ±0.009); atoms in the order of the SMILES, hydrogens last

OC(O)(CC1CCC1)c1cccs1

Energy above the relaxed shape: 1.031 eV

atom x y z Fx Fy Fz
O1 2.625 -0.229 1.414 -0.421 0.129 0.131
C2 1.475 -0.690 0.741 0.434 -1.402 -0.433
O3 1.430 -2.099 0.744 0.683 -0.993 -0.424
C4 0.263 -0.306 1.482 1.387 8.013 0.504
C5 -1.058 -0.374 0.883 -1.292 -1.573 -0.628
C6 -1.570 0.499 -0.288 0.233 0.097 0.071
C7 -2.980 0.423 0.334 0.044 -0.044 0.023
C8 -2.310 0.062 1.677 0.118 -0.048 0.096
C9 1.502 -0.281 -0.707 -0.081 0.086 0.078
C10 1.777 0.965 -1.197 0.008 0.026 -0.024
C11 1.649 1.037 -2.610 0.010 0.031 0.010
C12 1.277 -0.160 -3.155 -0.003 -0.016 0.008
S13 1.092 -1.373 -1.965 -0.025 -0.037 -0.002
H14 3.386 -0.529 0.908 -0.054 -0.016 -0.048
H15 1.380 -2.378 1.663 0.015 0.014 -0.065
H16 0.454 0.987 1.571 -0.439 -2.986 -0.089
H17 0.339 -0.487 2.519 -0.031 -1.071 1.138
H18 -1.139 -1.430 0.617 -0.721 -0.188 -0.350
H19 -1.161 1.509 -0.213 0.014 0.000 0.025
H20 -1.428 0.136 -1.302 0.015 -0.028 -0.013
H21 -3.604 1.314 0.300 0.045 -0.007 0.004
H22 -3.543 -0.420 -0.064 0.009 -0.001 0.004
H23 -2.099 0.958 2.262 0.029 0.006 -0.017
H24 -2.792 -0.676 2.318 0.022 0.021 -0.029
H25 2.058 1.793 -0.564 -0.006 0.006 0.015
H26 1.827 1.928 -3.192 -0.001 -0.012 0.008
H27 1.121 -0.394 -4.195 0.005 -0.007 0.007